Calculated interaction energies (isolated molecules, molecules kept rigid in the shapes that they have in contact, zero with the same shapes far apart, from a machine-learned potential, ±0.4 kJ/mol)

**C=CCBr and Clc1ccccc1 (chlorobenzene), Br···C**

distance (Å)	energy (kJ/mol)
3.38	-11
3.58	-18
3.78	-19
3.98	-19
4.18	-17
4.48	-13
4.78	-10
5.28	-7
5.78	-4
6.78	-2
7.78	-1
9.78	0

**C/C=C/[S@@](C)=O and Cc1ccccc1 (toluene), O···C**

distance (Å)	energy (kJ/mol)
2.94	-12
3.14	-21
3.34	-23
3.54	-22
3.74	-19
4.04	-15
4.34	-12
4.84	-7
5.34	-5
6.34	-2
7.34	-1
9.34	0

**N=C=NCCCl and c1ccsc1 (thiophene), C···S**

distance (Å)	energy (kJ/mol)
3.36	-12
3.56	-19
3.76	-20
3.96	-19
4.16	-17
4.46	-14
4.76	-10
5.26	-6
5.76	-4
6.76	-1
7.76	-1
9.76	0

**FC/C=C/P and C=O (formaldehyde), C···C**

distance (Å)	energy (kJ/mol)
2.72	-7
2.92	-13
3.12	-14
3.32	-14
3.52	-12
3.82	-9
4.12	-7
4.62	-4
5.12	-3
6.12	-1
7.12	-1
9.12	0